Calculated isomers (gas phase, 298.15 K, ±0.3 kcal/mol)

**C12H18O**

| isomer | relative enthalpy (kcal/mol) |
| --- | --- |
| C=CC[C@@H]1C=CCC[C@@H]1CC(C)=O | 0.7 |
| C=CC[C@@H]1C=CCC[C@H]1CC(C)=O | 0.0 |

**C11H17N3O4S**

| isomer | relative enthalpy (kcal/mol) |
| --- | --- |
| CC[C@@H](O)/C(O)=C(\OCN1CCSC1)c1conn1 | 0.0 |
| CC[C@@H](O)/C(O)=C(/OCN1CCSC1)c1conn1 | 0.1 |

**C12H15BO3**

| isomer | relative enthalpy (kcal/mol) |
| --- | --- |
| COc1ccc([C@@H]2C[C@H]2/C=C\B(O)O)cc1 | 1.4 |
| COc1ccc([C@@H]2C[C@H]2/C=C/B(O)O)cc1 | 0.0 |
| COc1ccc([C@@H]2C[C@@H]2/C=C/B(O)O)cc1 | 0.8 |
| COc1ccc([C@@H]2C[C@@H]2/C=C\B(O)O)cc1 | 2.2 |